## Computed electron affinities of radicals (isolated molecules, 298.15 K, from a machine-learned potential, ±0.5 kcal/mol)

radical	anion	electron affinity (kcal/mol)
COC1CC1C=C[NH]	COC1CC1C=C[NH-]	28.7